Calculated reaction enthalpies from bond strengths (gas phase, 298.15 K, bond dissociation enthalpies in kcal/mol, ±0.5 kcal/mol):

C#CCC(C)(C)C=O + S (hydrogen sulfide) → CC(C)(S)C=O + C#CC (propyne)
Broken: C-C in C#CCC(C)(C)C=O 65.6, S-H in S (hydrogen sulfide) 90.9
Formed: C-S in CC(C)(S)C=O 62.3, C-H in C#CC (propyne) 91.5
ΔH = 156.5 - 153.8 = 2.7 kcal/mol